Acidities (calculated, gas phase, 298.15 K, ±0.4 kcal/mol)

CC(N)(C#N)CC(=O)O:

| ion formed | atom | deprotonation enthalpy (kcal/mol) |
| --- | --- | --- |
| CC(N)(C#N)CC(=O)[O-] | O | 331.4 |
| CC(N)(C#N)[CH-]C(=O)O | C | 353.6 |

S=C(CS)OCCl:

| ion formed | atom | deprotonation enthalpy (kcal/mol) |
| --- | --- | --- |
| S=C(C[S-])OCCl | S | 338.5 |

CC(Cl)CC(=O)O:

| ion formed | atom | deprotonation enthalpy (kcal/mol) |
| --- | --- | --- |
| CC(Cl)CC(=O)[O-] | O | 337.2 |

O=CCP(=O)(O)O:

| ion formed | atom | deprotonation enthalpy (kcal/mol) |
| --- | --- | --- |
| O=CCP(=O)([O-])O | O | 323.6 |